# Bond dissociation enthalpy by substituent, calculated (gas phase, 298.15 K, ±0.5 kcal/mol)

substituent: molecule | product | bond dissociation enthalpy (kcal/mol)
methyl: Cc1ccccc1S | Cc1c[c]ccc1S + [H] | 112.6
acetamido: CC(=O)Nc1ccccc1S | CC(=O)Nc1c[c]ccc1S + [H] | 112.7
hydroxy: Oc1ccccc1S | Oc1c[c]ccc1S + [H] | 112.7
tert-butyl: CC(C)(C)c1ccccc1S | CC(C)(C)c1c[c]ccc1S + [H] | 113.0
benzyl: Sc1ccccc1Cc1ccccc1 | Sc1cc[c]cc1Cc1ccccc1 + [H] | 113.0
methoxy: COc1ccccc1S | COc1c[c]ccc1S + [H] | 113.1
methylthio: CSc1ccccc1S | CSc1c[c]ccc1S + [H] | 113.2
hydroxymethyl: OCc1ccccc1S | OCc1c[c]ccc1S + [H] | 113.3
acetoxy: CC(=O)Oc1ccccc1S | CC(=O)Oc1c[c]ccc1S + [H] | 113.3
bromo: Sc1ccccc1Br | Sc1cc[c]cc1Br + [H] | 113.5
carbamoyl: NC(=O)c1ccccc1S | NC(=O)c1c[c]ccc1S + [H] | 113.5
chloro: Sc1ccccc1Cl | Sc1cc[c]cc1Cl + [H] | 113.6
ethynyl: C#Cc1ccccc1S | C#Cc1c[c]ccc1S + [H] | 113.6
acetyl: CC(=O)c1ccccc1S | CC(=O)c1c[c]ccc1S + [H] | 113.6
fluoro: Fc1ccccc1S | Fc1c[c]ccc1S + [H] | 113.7
methoxycarbonyl: COC(=O)c1ccccc1S | COC(=O)c1c[c]ccc1S + [H] | 113.7
carboxy: O=C(O)c1ccccc1S | O=C(O)c1c[c]ccc1S + [H] | 113.8
methylsulfonyl: CS(=O)(=O)c1ccccc1S | CS(=O)(=O)c1c[c]ccc1S + [H] | 113.8
formyl: O=Cc1ccccc1S | O=Cc1c[c]ccc1S + [H] | 113.9
trifluoromethyl: FC(F)(F)c1ccccc1S | FC(F)(F)c1c[c]ccc1S + [H] | 114.0

formyl: NC(C(=O)NCC=O)C1CC1 | NC(C(=O)N[CH]C=O)C1CC1 + [H] | 79.3
vinyl: C=CCNC(=O)C(N)C1CC1 | C=C[CH]NC(=O)C(N)C1CC1 + [H] | 79.6
ethynyl: C#CCNC(=O)C(N)C1CC1 | C#C[CH]NC(=O)C(N)C1CC1 + [H] | 82.7
carboxy: NC(C(=O)NCC(=O)O)C1CC1 | NC(C(=O)N[CH]C(=O)O)C1CC1 + [H] | 83.1
nitro: NC(C(=O)NC[N+](=O)[O-])C1CC1 | NC(C(=O)N[CH][N+](=O)[O-])C1CC1 + [H] | 88.2
acetamido: CC(=O)NCNC(=O)C(N)C1CC1 | CC(=O)N[CH]NC(=O)C(N)C1CC1 + [H] | 90.5
cyclopropyl: NC(C(=O)NCC1CC1)C1CC1 | NC(C(=O)N[CH]C1CC1)C1CC1 + [H] | 91.0
mercapto: NC(C(=O)NCS)C1CC1 | NC(C(=O)N[CH]S)C1CC1 + [H] | 91.8
dimethylamino: CN(C)CNC(=O)C(N)C1CC1 | CN(C)[CH]NC(=O)C(N)C1CC1 + [H] | 92.1
methyl: CCNC(=O)C(N)C1CC1 | C[CH]NC(=O)C(N)C1CC1 + [H] | 92.5
H: CNC(=O)C(N)C1CC1 | [CH2]NC(=O)C(N)C1CC1 + [H] | 93.0
hydroxy: NC(C(=O)NCO)C1CC1 | NC(C(=O)N[CH]O)C1CC1 + [H] | 93.0
ethyl: CCCNC(=O)C(N)C1CC1 | CC[CH]NC(=O)C(N)C1CC1 + [H] | 93.1
methylsulfonyl: CS(=O)(=O)CNC(=O)C(N)C1CC1 | CS(=O)(=O)[CH]NC(=O)C(N)C1CC1 + [H] | 93.7
amino: NCNC(=O)C(N)C1CC1 | N[CH]NC(=O)C(N)C1CC1 + [H] | 94.3
isopropyl: CC(C)CNC(=O)C(N)C1CC1 | CC(C)[CH]NC(=O)C(N)C1CC1 + [H] | 94.7
benzyl: NC(C(=O)NCCc1ccccc1)C1CC1 | NC(C(=O)N[CH]Cc1ccccc1)C1CC1 + [H] | 95.0
chloro: NC(C(=O)NCCl)C1CC1 | NC(C(=O)N[CH]Cl)C1CC1 + [H] | 96.0
acetoxy: CC(=O)OCNC(=O)C(N)C1CC1 | CC(=O)O[CH]NC(=O)C(N)C1CC1 + [H] | 98.0
fluoro: NC(C(=O)NCF)C1CC1 | NC(C(=O)N[CH]F)C1CC1 + [H] | 98.4

isopropyl: CON1CCC(C(C)C)CC1 | CON1[CH]CC(C(C)C)CC1 + [H] | 91.5
benzyl: CON1CCC(Cc2ccccc2)CC1 | CON1[CH]CC(Cc2ccccc2)CC1 + [H] | 93.9
phenyl: CON1CCC(c2ccccc2)CC1 | CON1[CH]CC(c2ccccc2)CC1 + [H] | 93.9
methoxy: COC1CCN(OC)CC1 | COC1C[CH]N(OC)CC1 + [H] | 94.8
methylsulfonyl: CON1CCC(S(C)(=O)=O)CC1 | CON1[CH]CC(S(C)(=O)=O)CC1 + [H] | 94.9
carboxy: CON1CCC(C(=O)O)CC1 | CON1[CH]CC(C(=O)O)CC1 + [H] | 94.9
dimethylamino: CON1CCC(N(C)C)CC1 | CON1[CH]CC(N(C)C)CC1 + [H] | 95.0
ethyl: CCC1CCN(OC)CC1 | CCC1C[CH]N(OC)CC1 + [H] | 95.0
ethynyl: C#CC1CCN(OC)CC1 | C#CC1C[CH]N(OC)CC1 + [H] | 95.0
cyano: CON1CCC(C#N)CC1 | CON1[CH]CC(C#N)CC1 + [H] | 95.1
methyl: CON1CCC(C)CC1 | CON1[CH]CC(C)CC1 + [H] | 95.1
nitro: CON1CCC([N+](=O)[O-])CC1 | CON1[CH]CC([N+](=O)[O-])CC1 + [H] | 95.1
hydroxy: CON1CCC(O)CC1 | CON1[CH]CC(O)CC1 + [H] | 95.1
H: CON1CCCCC1 | CON1[CH]CCCC1 + [H] | 95.1
methoxycarbonyl: COC(=O)C1CCN(OC)CC1 | COC(=O)C1C[CH]N(OC)CC1 + [H] | 95.1
acetyl: CON1CCC(C(C)=O)CC1 | CON1[CH]CC(C(C)=O)CC1 + [H] | 95.2
trifluoromethyl: CON1CCC(C(F)(F)F)CC1 | CON1[CH]CC(C(F)(F)F)CC1 + [H] | 95.2
hydroxymethyl: CON1CCC(CO)CC1 | CON1[CH]CC(CO)CC1 + [H] | 95.2
aminomethyl: CON1CCC(CN)CC1 | CON1[CH]CC(CN)CC1 + [H] | 95.3
acetoxy: CON1CCC(OC(C)=O)CC1 | CON1[CH]CC(OC(C)=O)CC1 + [H] | 95.3